**Conformers of c1ccc(/N=N/c2nccnn2)nc1, calculated (gas phase, atoms numbered as in the SMILES, hydrogens last, from a machine-learned potential, ±0.1 kcal/mol)**

{"conformer": "1", "shape": "C3-C4-N5-N6 25°; N5-N6-C7-N8 -131°", "energy_above_the_lowest_kcal_per_mol": 0.00}
{"conformer": "2", "shape": "C3-C4-N5-N6 162°; N5-N6-C7-N8 134°", "energy_above_the_lowest_kcal_per_mol": 0.78}
{"conformer": "3", "shape": "C3-C4-N5-N6 155°; N5-N6-C7-N8 -48°", "energy_above_the_lowest_kcal_per_mol": 0.86}